Enthalpies of isomers, computed (isolated molecules, 298.15 K)

C14H25N3OS2 (±0.3 kcal/mol)

isomer	ΔH relative to the lowest isomer listed (kcal/mol)
CC(=O)N[C@H]1CCCS[C@@H]1CN[C@H]1N[C@@H]2CC[C@@H](S)[C@H]12	2.8
CC(=O)N[C@H]1CCCS[C@@H]1CN[C@H]1N[C@H]2CC[C@H](S)[C@@H]12	0.0
CC(=O)N[C@H]1CCCS[C@@H]1CN[C@H]1N[C@@H]2CC[C@H](S)[C@@H]12	30.3
CC(=O)N[C@H]1CCCS[C@H]1CN[C@@H]1N[C@H]2CC[C@@H](S)[C@H]12	28.0

C9H11F3O (±0.2 kcal/mol)

isomer	ΔH relative to the lowest isomer listed (kcal/mol)
O=C(/C=C\CC(F)(F)F)CC1CC1	0.3
O=C(/C=C/CC(F)(F)F)CC1CC1	0.0

C10H14N4O4 (±0.8 kcal/mol)

isomer	ΔH relative to the lowest isomer listed (kcal/mol)
CC(=O)N[C@]1(C(=O)Oc2nn[nH]c2O)CC[C@H]1C	43.4
CO[C@H]1[C@H](/N=C/c2nnon2)[C@@H]1OCCC(C)=O	142.5
C#C[C@H]1N[C@](/C=N/O)([N+](=O)[O-])CC[C@H]1NC(C)=O	144.0
Nc1cc(C(=O)NC(=O)N(CO)CCO)ccn1	0.0
COC(=O)CN(C)COC(=O)c1cnnnc1C	65.5

C9H16N6S (±0.7 kcal/mol)

isomer	ΔH relative to the lowest isomer listed (kcal/mol)
C1NC[C@H]2C[C@H](Nc3nnsn3)CC[C@@H]2N1	0.0
CN[C@]1(/N=N/c2nc[nH]c2SC)CCNC1	28.2

C15H22N2O5 (±0.3 kcal/mol)

isomer	ΔH relative to the lowest isomer listed (kcal/mol)
COC(=O)[C@H]1CC[C@@H](OC[C@H]2CCc3nnoc32)[C@H](OC)C1	1.5
COC(=O)[C@H]1CC[C@H](OC[C@@H]2CCc3nnoc32)[C@H](OC)C1	1.0
COC(=O)[C@H]1CC[C@H](OC[C@@H]2CCc3nnoc32)[C@@H](OC)C1	0.0
COC(=O)[C@H]1CC[C@H](OC[C@H]2CCc3nnoc32)[C@H](OC)C1	1.6

C10H15N3O (±0.2 kcal/mol)

isomer	ΔH relative to the lowest isomer listed (kcal/mol)
C[C@H]1CCCC[C@H]1Oc1cnncn1	0.6
C[C@H]1CCCC[C@@H]1Oc1cnncn1	0.0

C8H12O3 (±0.5 kcal/mol)

isomer	ΔH relative to the lowest isomer listed (kcal/mol)
COC/C=C/C=C\OC(C)=O	47.6
CC(=O)[C@H]1CC[C@H](C(=O)O)C1	0.0
C=CCC(=O)[C@H](O)CC(C)=O	32.6

C7H12ClN3O2S (±0.2 kcal/mol)

isomer	ΔH relative to the lowest isomer listed (kcal/mol)
O=C[C@]1(NC/C=N\O)CN[C@H](Cl)SC1	3.1
O=C[C@]1(NC/C=N/O)CN[C@H](Cl)SC1	0.0
O=C[C@]1(NC/C=N\O)CN[C@@H](Cl)SC1	2.5
O=C[C@]1(NC/C=N/O)CN[C@@H](Cl)SC1	1.7